## Reaction enthalpies from bond strengths, computed (isolated molecules, 298.15 K, bond dissociation enthalpies in kJ/mol, from a machine-learned potential, ±3 kJ/mol)

NCC=CC(C=O)c1ccc([N+](=O)[O-])cc1 + hydrogen fluoride, F -> O=CC(C=CF)c1ccc([N+](=O)[O-])cc1 + methylamine, CN: ΔH 56.7 kJ/mol
  broken: C-C in NCC=CC(C=O)c1ccc([N+](=O)[O-])cc1 394.8, F-H in hydrogen fluoride, F 570.3
  formed: C-F in O=CC(C=CF)c1ccc([N+](=O)[O-])cc1 520.6, C-H in methylamine, CN 387.8